Acidities (computed, isolated molecules, 298.15 K, from a machine-learned potential, ±0.6 kcal/mol):

COC(Cc1ccco1)=NCc1ccc(N)cc1

ion formed,atom,deprotonation enthalpy (kcal/mol)
COC(Cc1ccco1)=NCc1ccc([NH-])cc1,N,362.0

CCCOC(=O)C(N)OC

ion formed,atom,deprotonation enthalpy (kcal/mol)
CCCOC(=O)[C-](N)OC,C,373.9
CCCOC(=O)C([NH-])OC,N,377.4